**Bonds broken and formed (calculated, gas phase, 298.15 K, bond dissociation enthalpies in kcal/mol, machine-learned potential, ±0.6 kcal/mol)**

Clc1ccc(C2C=CCCC2)cc1 + Br (hydrogen bromide) → Clc1ccc(Br)cc1 + C1=CCCCC1 (cyclohexene); broken C-C in Clc1ccc(C2C=CCCC2)cc1 87.8, Br-H in Br (hydrogen bromide) 87.2; formed C-Br in Clc1ccc(Br)cc1 82.1, C-H in C1=CCCCC1 (cyclohexene) 83.9; ΔH 175.0 - 166.0 = 9.0 kcal/mol